Computed bonds broken and formed (isolated molecules, 298.15 K, bond dissociation enthalpies in kJ/mol, ±3 kJ/mol):

O=S(=O)(NC(F)(F)F)c1cscn1 + ClCl -> O=S(=O)(NC(F)(F)F)c1csc(Cl)n1 + Cl: ΔH -108 kJ/mol
  broken: C-H in O=S(=O)(NC(F)(F)F)c1cscn1 473, Cl-Cl in ClCl 242
  formed: C-Cl in O=S(=O)(NC(F)(F)F)c1csc(Cl)n1 392, H-Cl in Cl 431